**Calculated bond strengths of CC(OO)OC(F)(F)F (isolated molecules, 298.15 K, some bonds left out, ±2 kJ/mol)**

| bond | radicals formed | bond dissociation enthalpy (kJ/mol) |
| --- | --- | --- |
| O-O | CC([O])OC(F)(F)F + [OH] | 186 |
| C-O | C[CH]OC(F)(F)F + [O]O | 313 |
| O-H | CC(O[O])OC(F)(F)F + [H] | 378 |
| C-O | CC([O])OO + F[C](F)F | 428 |
| C-H | [CH2]C(OO)OC(F)(F)F + [H] | 437 |
| C-F | CC(OO)O[C](F)F + [F] | 534 |